Computed reaction enthalpies from bond strengths (isolated molecules, 298.15 K, bond dissociation enthalpies in kJ/mol, ±2 kJ/mol)

Cc1cccc(NC(=O)CS)c1 + O → Cc1cccc(NC(=O)O)c1 + CS; broken C-C in Cc1cccc(NC(=O)CS)c1 342, O-H in O 496; formed C-O in Cc1cccc(NC(=O)O)c1 456, C-H in CS 397; ΔH 838 - 853 = -15 kJ/mol

N#CCC(=O)Nc1cccc(Br)c1 + N → N#CCC(=O)Nc1cccc(N)c1 + Br; broken C-Br in N#CCC(=O)Nc1cccc(Br)c1 342, N-H in N 449; formed C-N in N#CCC(=O)Nc1cccc(N)c1 439, Br-H in Br 365; ΔH 791 - 804 = -13 kJ/mol

N#CCC(=O)Nc1cccc(C=O)c1 + S → N#CCC(=O)S + Nc1cccc(C=O)c1; broken C-N in N#CCC(=O)Nc1cccc(C=O)c1 367, S-H in S 380; formed C-S in N#CCC(=O)S 313, N-H in Nc1cccc(C=O)c1 386; ΔH 747 - 699 = 48 kJ/mol